Reaction enthalpies from bond strengths (calculated, gas phase, 298.15 K, bond dissociation enthalpies in kcal/mol, from a machine-learned potential, ±0.5 kcal/mol)

CCCP(=O)(O)O + Cl -> O=P(O)(O)CCCl + C: ΔH 4.2 kcal/mol
  broken: C-C in CCCP(=O)(O)O 89.5, Cl-H in Cl 103.0
  formed: C-Cl in O=P(O)(O)CCCl 83.6, C-H in C 104.7